## Effects of one substituent, computed (isolated molecules, 298.15 K, ±0.4 kcal/mol)

### Addition of methanol to the carbonyl group with CO

substituent	molecule	product	reaction enthalpy (kcal/mol)
dimethylamino	CN(C)C(=O)CC=O	COC(O)CC(=O)N(C)C	-15.8
fluoro	O=CCC(=O)F	COC(O)CC(=O)F	-15.7
H	O=CCC=O	COC(O)CC=O	-15.2
amino	NC(=O)CC=O	COC(O)CC(N)=O	-14.8
chloro	O=CCC(=O)Cl	COC(O)CC(=O)Cl	-14.4

### Bond dissociation enthalpy

substituent	molecule	product	bond dissociation enthalpy (kcal/mol)
4-chlorophenyl	O=C(NO)Nc1ccc(Cl)cc1	O=C([N]O)Nc1ccc(Cl)cc1 + [H]	80.7
2-furyl	O=C(NO)Nc1ccco1	O=C([N]O)Nc1ccco1 + [H]	80.7
H	NC(=O)NO	NC(=O)[N]O + [H]	81.4
propynyl	CC#CNC(=O)NO	CC#CNC(=O)[N]O + [H]	81.8
nitro	O=C(NO)N[N+](=O)[O-]	O=C([N]O)N[N+](=O)[O-] + [H]	87.2

substituent	molecule	product	bond dissociation enthalpy (kcal/mol)
ethynyl	C#CCCCCC#N	C#C[CH]CCCC#N + [H]	88.7
amino	N#CCCCCN	N#CCCC[CH]N + [H]	92.4
carbamoyl	N#CCCCCC(N)=O	N#CCCC[CH]C(N)=O + [H]	94.4
acetamido	CC(=O)NCCCCC#N	CC(=O)N[CH]CCCC#N + [H]	94.7
methylsulfonyl	CS(=O)(=O)CCCCC#N	CS(=O)(=O)[CH]CCCC#N + [H]	99.3